# Isomers, computed (gas phase, 298.15 K)

## C11H11NO2 (±0.6 kcal/mol)

isomer                  ΔH relative to the lowest isomer listed (kcal/mol)
CCC(=O)OCc1ccc(C#N)cc1  0.0
COC(=O)CCc1ccc(C#N)cc1  0.4

## C14H15NO2 (±0.3 kcal/mol)

isomer                                            ΔH relative to the lowest isomer listed (kcal/mol)
C=C(C)[C@@H]1C[C@@H]1/C=C/c1ccc([N+](=O)[O-])cc1  0.0
C=C(C)[C@@H]1C[C@H]1/C=C/c1ccc([N+](=O)[O-])cc1   0.1
C=C(C)[C@@H]1C[C@H]1/C=C\c1ccc([N+](=O)[O-])cc1   1.9
C=C(C)[C@@H]1C[C@@H]1/C=C\c1ccc([N+](=O)[O-])cc1  2.1

## C9H12N4 (±0.2 kcal/mol)

isomer                  ΔH relative to the lowest isomer listed (kcal/mol)
C(=N\c1ncncn1)/C1CCCC1  0.0
C(=N/c1ncncn1)/C1CCCC1  1.3

## C6H11ClS (±0.4 kcal/mol)

isomer          ΔH relative to the lowest isomer listed (kcal/mol)
CC(C)C(=S)CCCl  0.0
C=CCCSCCCl      7.9

## C12H10O2 (±0.2 kcal/mol)

isomer                    ΔH relative to the lowest isomer listed (kcal/mol)
C=C(/C=C/c1ccco1)c1ccco1  0.0
C=C(/C=C\c1ccco1)c1ccco1  3.4

## C9H15NO (±0.2 kcal/mol)

isomer                          ΔH relative to the lowest isomer listed (kcal/mol)
NC(=O)[C@@H]1CC[C@@H](C2CC2)C1  0.0
NC(=O)[C@@H]1CC[C@H](C2CC2)C1   0.2

## C14H16O2 (±0.3 kcal/mol)

isomer                              ΔH relative to the lowest isomer listed (kcal/mol)
C=C(C)/C=C/[C@@H](C=O)c1ccc(OC)cc1  0.0
C=C(C)/C=C\[C@@H](C=O)c1ccc(OC)cc1  3.6

## C13H15NO (±0.7 kcal/mol)

isomer                                ΔH relative to the lowest isomer listed (kcal/mol)
Cc1ccc(/C=C/[C@@H]2C[C@H]2C(N)=O)cc1  0.0
CC(C)[C@@H](O)/C=C/c1ccc(C#N)cc1      3.6
C=C(C)C[C@@](O)(C#N)Cc1ccccc1         6.3
C=C(C)CC(=O)/N=C/Cc1ccccc1            8.9
C=CO[C@@H](/C=C/C(=C)C)c1ccncc1       37.7